Electron affinities of radicals, calculated (gas phase, 298.15 K, ±0.5 kcal/mol):

radical: anion | electron affinity (kcal/mol)
- C[Si](C)(C)[CH]C(=O)C(=O)O: C[Si](C)(C)[CH-]C(=O)C(=O)O | 72.3